Distorted molecules: calculated positions (Å) and forces (kJ/mol/Å, ±0.9); atoms in the order of the SMILES, hydrogens last

**[N-]=[N+]=N/C=C/CN**

Energy above the relaxed shape: 388.4 kJ/mol

| atom | x (Å) | y (Å) | z (Å) | Fx (kJ/mol/Å) | Fy (kJ/mol/Å) | Fz (kJ/mol/Å) |
| --- | --- | --- | --- | --- | --- | --- |
| N1 | -2.722 | 1.091 | -3.134 | 364.3 | 93.7 | 704.7 |
| N2 | -2.194 | 1.132 | -1.978 | -449.4 | -139.7 | -759.0 |
| N3 | -2.026 | 0.866 | -0.790 | 199.7 | -51.4 | 13.6 |
| C4 | -0.737 | 0.189 | -0.554 | -216.4 | 293.7 | 755.1 |
| C5 | -0.335 | 0.237 | 0.857 | 38.2 | -173.8 | -644.9 |
| C6 | 0.962 | -0.418 | 1.200 | -5.6 | -432.3 | 66.8 |
| N7 | 1.822 | -1.120 | 0.091 | -1435.4 | 984.8 | -864.5 |
| H8 | -0.279 | -0.247 | -1.332 | 180.1 | -125.8 | -246.4 |
| H9 | -1.110 | 0.473 | 1.531 | -27.1 | 65.5 | 91.0 |
| H10 | 0.828 | -1.358 | 1.822 | -70.5 | 117.7 | -3.8 |
| H11 | 1.627 | 0.139 | 1.792 | 56.3 | 134.3 | 70.2 |
| H12 | 2.171 | -0.141 | -0.251 | -38.4 | -235.5 | -67.9 |
| H13 | 2.489 | -1.333 | 0.496 | 1404.1 | -531.3 | 885.1 |

**N#C/C=C\C=C/CC(=O)O**

Energy above the relaxed shape: 109.4 kJ/mol

| atom | x (Å) | y (Å) | z (Å) | Fx (kJ/mol/Å) | Fy (kJ/mol/Å) | Fz (kJ/mol/Å) |
| --- | --- | --- | --- | --- | --- | --- |
| N1 | -1.195 | -0.956 | 4.176 | 1.0 | 0.4 | -1.1 |
| C2 | -0.352 | -0.945 | 3.381 | -0.9 | -0.2 | 1.5 |
| C3 | 0.690 | -0.937 | 2.403 | 0.7 | -0.5 | 1.3 |
| C4 | 0.455 | -0.671 | 1.105 | -0.7 | 0.8 | 0.2 |
| C5 | -0.853 | -0.350 | 0.572 | 0.5 | -0.8 | -0.6 |
| C6 | -1.107 | -0.111 | -0.725 | 0.5 | 0.6 | -2.8 |
| C7 | -0.077 | -0.167 | -1.826 | -13.6 | -2.7 | -2.1 |
| C8 | 0.720 | 1.112 | -1.856 | 22.3 | 71.5 | -8.3 |
| O9 | 1.812 | 1.259 | -1.372 | 10.7 | -13.7 | 9.4 |
| O10 | 0.047 | 2.108 | -2.463 | 270.1 | 409.0 | 25.4 |
| H11 | 1.686 | -1.155 | 2.758 | -0.3 | -0.4 | 0.0 |
| H12 | 1.303 | -0.667 | 0.433 | 0.8 | 0.3 | -1.4 |
| H13 | -1.670 | -0.292 | 1.279 | -1.1 | 0.2 | 1.1 |
| H14 | -2.112 | 0.162 | -1.013 | 0.8 | -0.4 | 0.3 |
| H15 | 0.623 | -0.982 | -1.672 | 1.6 | 1.5 | -1.1 |
| H16 | -0.572 | -0.300 | -2.785 | -0.2 | -1.4 | 0.5 |
| H17 | 0.768 | 3.132 | -2.376 | -292.5 | -464.0 | -22.2 |

**CC(=O)OCSSCC(F)(F)F**

Energy above the relaxed shape: 32.0 kJ/mol

| atom | x (Å) | y (Å) | z (Å) | Fx (kJ/mol/Å) | Fy (kJ/mol/Å) | Fz (kJ/mol/Å) |
| --- | --- | --- | --- | --- | --- | --- |
| C1 | -0.631 | -2.775 | -1.434 | -118.9 | 90.5 | 213.5 |
| C2 | -0.370 | -1.294 | -1.382 | -105.6 | 107.1 | 46.0 |
| O3 | -1.144 | -0.447 | -0.957 | 65.4 | -88.2 | -35.6 |
| O4 | 0.830 | -0.978 | -1.865 | 53.3 | -68.1 | -46.7 |
| C5 | 1.237 | 0.379 | -1.899 | -102.1 | -29.0 | 180.4 |
| S6 | 1.948 | 0.864 | -0.255 | -10.6 | -31.3 | -58.2 |
| S7 | 0.749 | 2.352 | 0.354 | -0.9 | 78.6 | 6.9 |
| C8 | -0.539 | 1.633 | 1.380 | -44.5 | -130.9 | -147.9 |
| C9 | -0.124 | 1.322 | 2.769 | 71.4 | 147.1 | 5.8 |
| F10 | -1.073 | 0.788 | 3.447 | -229.0 | -150.0 | 99.8 |
| F11 | 0.916 | 0.529 | 2.868 | 100.7 | -60.7 | -30.9 |
| F12 | 0.162 | 2.445 | 3.437 | 59.8 | 78.3 | 4.8 |
| H13 | 0.033 | -3.244 | -0.707 | 14.7 | -14.8 | -32.2 |
| H14 | -0.494 | -3.134 | -2.409 | 24.3 | -64.5 | -112.5 |
| H15 | -1.672 | -2.933 | -1.053 | 86.4 | 7.1 | -59.1 |
| H16 | 1.999 | 0.407 | -2.613 | 104.3 | 18.5 | -99.4 |
| H17 | 0.387 | 1.008 | -2.119 | -2.0 | 32.7 | -2.3 |
| H18 | -0.906 | 0.713 | 0.862 | 27.3 | 62.8 | 52.4 |
| H19 | -1.368 | 2.336 | 1.385 | 5.6 | 15.0 | 15.2 |

**C=CCc1ccc(SC)cc1**

Energy above the relaxed shape: 446.0 kJ/mol

| atom | x (Å) | y (Å) | z (Å) | Fx (kJ/mol/Å) | Fy (kJ/mol/Å) | Fz (kJ/mol/Å) |
| --- | --- | --- | --- | --- | --- | --- |
| C1 | -3.046 | -1.858 | -2.273 | 703.8 | 109.0 | -490.6 |
| C2 | -2.523 | -0.765 | -1.754 | 13.5 | 127.0 | 29.9 |
| C3 | -1.181 | 0.068 | -2.132 | -448.2 | 122.5 | 520.3 |
| C4 | -0.361 | 0.063 | -0.724 | -314.5 | -524.0 | -741.4 |
| C5 | 0.081 | 1.201 | -0.410 | 273.3 | 619.6 | 466.3 |
| C6 | 0.856 | 1.297 | 0.735 | 248.6 | -297.7 | 354.8 |
| C7 | 1.272 | 0.077 | 1.470 | -45.6 | -172.6 | -333.5 |
| S8 | 2.607 | -0.125 | 2.590 | -125.7 | -208.6 | -18.5 |
| C9 | 2.826 | 1.462 | 3.109 | 98.1 | 195.1 | -5.5 |
| C10 | 0.938 | -1.231 | 0.871 | -499.0 | 1027.0 | -456.9 |
| C11 | 0.125 | -1.154 | -0.351 | 10.2 | -348.1 | 312.5 |
| H12 | -2.340 | -2.162 | -3.203 | -208.2 | -28.9 | 179.0 |
| H13 | -3.918 | -2.281 | -2.107 | -363.4 | -188.4 | 100.4 |
| H14 | -3.205 | -0.467 | -0.972 | 58.2 | 128.2 | 68.0 |
| H15 | -1.553 | 1.188 | -2.229 | 91.3 | -226.9 | -45.4 |
| H16 | -0.734 | -0.375 | -2.943 | 123.2 | -66.2 | -173.5 |
| H17 | -0.202 | 2.157 | -0.750 | -53.6 | 59.4 | -117.3 |
| H18 | 1.388 | 2.085 | 1.249 | -69.7 | 105.5 | -90.6 |
| H19 | 1.986 | 2.037 | 3.355 | -172.4 | 26.7 | 41.1 |
| H20 | 3.409 | 1.470 | 4.000 | 92.6 | 7.3 | 32.3 |
| H21 | 3.252 | 1.988 | 2.273 | 84.7 | 62.4 | 7.1 |
| H22 | 1.316 | -2.043 | 1.076 | 367.1 | -774.0 | 267.1 |
| H23 | -0.344 | -2.161 | -0.817 | 135.8 | 245.6 | 94.5 |

**FC(F)[C@@H]1N[C@@H]1Cl**

Energy above the relaxed shape: 372.5 kJ/mol

| atom | x (Å) | y (Å) | z (Å) | Fx (kJ/mol/Å) | Fy (kJ/mol/Å) | Fz (kJ/mol/Å) |
| --- | --- | --- | --- | --- | --- | --- |
| F1 | 1.779 | 0.771 | -1.233 | -65.9 | -145.5 | 218.6 |
| C2 | 1.233 | 0.332 | 0.023 | -207.0 | 960.1 | -227.9 |
| F3 | 1.739 | 1.391 | 0.966 | -96.8 | -199.8 | -164.4 |
| C4 | -0.437 | 0.601 | -0.053 | 767.9 | -682.5 | 178.2 |
| N5 | -0.681 | -0.320 | 1.110 | -658.0 | 48.5 | -214.5 |
| C6 | -0.921 | -0.866 | -0.439 | 113.9 | 298.5 | 260.5 |
| Cl7 | -0.064 | -2.316 | -0.956 | -31.6 | 140.2 | 20.8 |
| H8 | 1.652 | -0.480 | 0.414 | 113.0 | -361.6 | 84.4 |
| H9 | -0.685 | 1.595 | 0.000 | -103.4 | 193.5 | -79.3 |
| H10 | -1.846 | -0.033 | 1.350 | 390.8 | -129.4 | -30.2 |
| H11 | -1.764 | -0.552 | -0.957 | -222.7 | -122.0 | -46.2 |

**O=C(/C=C/B(O)O)OCc1cccs1**

Energy above the relaxed shape: 47.0 kJ/mol

| atom | x (Å) | y (Å) | z (Å) | Fx (kJ/mol/Å) | Fy (kJ/mol/Å) | Fz (kJ/mol/Å) |
| --- | --- | --- | --- | --- | --- | --- |
| O1 | 1.609 | 0.034 | -0.002 | 180.2 | 135.2 | 54.7 |
| C2 | 0.705 | -0.529 | -0.510 | -152.4 | -80.1 | -92.0 |
| C3 | 0.086 | -0.209 | -1.854 | -73.4 | -198.3 | 173.5 |
| C4 | 0.552 | 0.774 | -2.576 | 48.2 | 119.5 | -41.3 |
| B5 | -0.095 | 1.165 | -3.896 | -81.8 | 80.1 | -260.7 |
| O6 | 0.437 | 2.260 | -4.602 | 33.9 | -132.2 | 225.2 |
| O7 | -1.177 | 0.436 | -4.417 | 146.8 | -0.1 | 208.1 |
| O8 | 0.085 | -1.557 | 0.074 | -23.5 | -92.2 | 43.2 |
| C9 | 0.604 | -1.945 | 1.409 | -98.8 | 150.8 | -38.3 |
| C10 | -0.033 | -1.014 | 2.453 | 10.7 | -314.8 | -161.2 |
| C11 | 0.520 | 0.084 | 2.958 | -90.8 | 190.4 | 135.6 |
| C12 | -0.385 | 0.706 | 3.909 | 4.2 | -49.2 | 20.0 |
| C13 | -1.526 | -0.057 | 4.079 | -9.9 | 155.0 | 108.7 |
| S14 | -1.606 | -1.435 | 3.115 | 117.0 | 17.9 | -59.2 |
| H15 | -0.765 | -0.848 | -2.139 | 49.4 | 43.8 | 2.4 |
| H16 | 1.370 | 1.356 | -2.172 | 11.7 | -1.7 | -1.0 |
| H17 | 0.042 | 2.448 | -5.422 | -73.6 | 25.3 | -131.3 |
| H18 | -1.504 | 0.694 | -5.251 | -36.4 | 51.9 | -117.9 |
| H19 | 0.304 | -2.981 | 1.509 | 3.9 | 0.6 | 8.4 |
| H20 | 1.680 | -1.812 | 1.379 | 2.3 | -13.0 | 17.5 |
| H21 | 1.446 | 0.533 | 2.656 | 23.0 | -17.9 | -14.2 |
| H22 | -0.162 | 1.616 | 4.490 | -22.6 | -61.1 | -45.1 |
| H23 | -2.337 | 0.172 | 4.776 | 31.9 | -10.2 | -35.3 |

**COC(=O)c1ccc(OP(=O)(OC)OC)o1**

Energy above the relaxed shape: 738.1 kJ/mol

| atom | x (Å) | y (Å) | z (Å) | Fx (kJ/mol/Å) | Fy (kJ/mol/Å) | Fz (kJ/mol/Å) |
| --- | --- | --- | --- | --- | --- | --- |
| C1 | -4.021 | 3.780 | 0.526 | 27.8 | 252.9 | 679.9 |
| O2 | -2.761 | 3.317 | 0.806 | 263.6 | -425.8 | -124.3 |
| C3 | -2.584 | 1.875 | 0.219 | 767.1 | 685.3 | 644.6 |
| O4 | -3.413 | 1.337 | -0.257 | -728.9 | -465.6 | -462.8 |
| C5 | -1.198 | 1.339 | 0.580 | -503.8 | 745.2 | 135.9 |
| C6 | -0.224 | 1.900 | 1.283 | 147.8 | -243.2 | -117.7 |
| C7 | 0.845 | 0.984 | 1.159 | 227.6 | -171.0 | 136.0 |
| C8 | 0.337 | -0.050 | 0.468 | -130.5 | -222.1 | -187.2 |
| O9 | 0.643 | -1.390 | 0.035 | 51.6 | 298.4 | 10.3 |
| P10 | 2.217 | -1.560 | -0.288 | 407.2 | -346.6 | 894.7 |
| O11 | 3.149 | -1.234 | 1.033 | -383.6 | -44.0 | -556.6 |
| O12 | 2.246 | -3.164 | -0.494 | -40.9 | 12.3 | -115.8 |
| C13 | 1.959 | -4.243 | 0.459 | -34.9 | 1137.0 | 751.4 |
| O14 | 2.668 | -1.004 | -1.616 | -37.5 | 115.9 | -52.7 |
| C15 | 1.777 | -1.141 | -2.716 | 1218.5 | -575.3 | -483.8 |
| O16 | -0.942 | 0.271 | 0.055 | 253.1 | -707.2 | -257.2 |
| H17 | -4.142 | 3.889 | -0.464 | -90.2 | 107.9 | -323.5 |
| H18 | -3.872 | 4.842 | 1.365 | -133.0 | -243.3 | -311.5 |
| H19 | -4.778 | 3.152 | 1.016 | -7.2 | 24.2 | -43.4 |
| H20 | -0.165 | 2.711 | 1.834 | -23.2 | 370.8 | 208.7 |
| H21 | 1.832 | 0.838 | 1.662 | -98.2 | 69.8 | -50.6 |
| H22 | 2.639 | -3.828 | 1.511 | -106.1 | -215.3 | -307.1 |
| H23 | 0.979 | -3.955 | 1.008 | 89.1 | -96.6 | -151.1 |
| H24 | 1.987 | -5.121 | 0.111 | 77.2 | -609.5 | -274.6 |
| H25 | 1.927 | -2.287 | -3.099 | -81.7 | 234.1 | 107.0 |
| H26 | 0.913 | -0.974 | -2.552 | -1056.4 | 252.9 | 213.5 |
| H27 | 2.290 | -0.650 | -3.549 | -74.5 | 59.0 | 37.6 |

**N#Cc1ccc(C/C=C/[N+](=O)[O-])cc1**

Energy above the relaxed shape: 178.4 kJ/mol

| atom | x (Å) | y (Å) | z (Å) | Fx (kJ/mol/Å) | Fy (kJ/mol/Å) | Fz (kJ/mol/Å) |
| --- | --- | --- | --- | --- | --- | --- |
| N1 | -3.695 | 2.673 | -2.598 | -847.2 | 408.2 | -583.2 |
| C2 | -2.860 | 2.287 | -2.032 | 1076.9 | -571.3 | 771.6 |
| C3 | -1.693 | 1.626 | -1.159 | -557.5 | 221.8 | -21.9 |
| C4 | -1.979 | 1.312 | 0.187 | 72.6 | 59.9 | -276.2 |
| C5 | -0.879 | 0.851 | 0.883 | -387.0 | 43.8 | 263.3 |
| C6 | 0.318 | 0.775 | 0.359 | 384.4 | -25.4 | -242.9 |
| C7 | 1.465 | 0.235 | 1.131 | 8.3 | 1.0 | 340.9 |
| C8 | 1.598 | -1.252 | 1.154 | 24.7 | 28.6 | -59.9 |
| C9 | 0.832 | -2.021 | 0.411 | 29.7 | -226.1 | 19.9 |
| N10 | 1.034 | -3.504 | 0.410 | 216.1 | -41.0 | 219.9 |
| O11 | 1.941 | -3.975 | 1.163 | -132.5 | 107.9 | -121.1 |
| O12 | 0.321 | -4.210 | -0.260 | -61.4 | 28.2 | -61.6 |
| C13 | 0.526 | 1.138 | -1.006 | 526.1 | -206.8 | 279.6 |
| C14 | -0.470 | 1.576 | -1.712 | -101.4 | 87.8 | -351.5 |
| H15 | -2.963 | 1.510 | 0.552 | -22.8 | -22.2 | 45.0 |
| H16 | -1.092 | 0.659 | 1.922 | 47.4 | -34.2 | 29.5 |
| H17 | 1.308 | 0.486 | 2.295 | 44.2 | -12.0 | -231.4 |
| H18 | 2.452 | 0.609 | 0.855 | -23.5 | 37.9 | -7.3 |
| H19 | 2.425 | -1.692 | 1.698 | -15.5 | -3.0 | 7.6 |
| H20 | 0.004 | -1.810 | -0.196 | -78.4 | 61.8 | -62.0 |
| H21 | 1.599 | 1.008 | -1.421 | -194.8 | 35.3 | 60.4 |
| H22 | -0.329 | 1.830 | -2.747 | -8.5 | 20.2 | -18.9 |